# Computed bonds broken and formed (isolated molecules, 298.15 K, bond dissociation enthalpies in kJ/mol, ±2 kJ/mol)

COC(C)(C)CC#N + water (O) -> CC(C)(O)CC#N + methanol (CO): ΔH 10.9 kJ/mol
  broken: C-O in COC(C)(C)CC#N 360.3, O-H in water (O) 496.4
  formed: C-O in CC(C)(O)CC#N 407.7, O-H in methanol (CO) 438.1